Calculated isomers (gas phase, 298.15 K)

**C6H8BrNO2 (±0.8 kJ/mol)**

isomer,enthalpy above the lowest of these (kJ/mol)
CC[C@H]1C(=O)NC(=O)[C@H]1Br,1.2
CC[C@H]1C(=O)NC(=O)[C@@H]1Br,0.0

**C17H18FNO3 (±1.3 kJ/mol)**

isomer,enthalpy above the lowest of these (kJ/mol)
O=C(O[C@H]1CCCCOC[C@@H]1F)c1ccc2ncccc2c1,5.2
O=C(O[C@H]1CCCCOC[C@H]1F)c1ccc2ncccc2c1,0.0

**C3H5F2NO3 (±1.7 kJ/mol)**

isomer,enthalpy above the lowest of these (kJ/mol)
O=[N+]([O-])OCCC(F)F,441.6
O=C(O)[C@H](NO)C(F)F,191.2
O=C(O)[C@H](O)NC(F)F,26.7
O=C(O)N(CO)C(F)F,0.0

**C8H13F2NO (±0.9 kJ/mol)**

isomer,enthalpy above the lowest of these (kJ/mol)
C=C[C@H](CCO)N/C=C\C(F)F,2.6
C=C[C@H](CCO)N/C=C/C(F)F,0.0

**C7H12F2 (±1.7 kJ/mol)**

isomer,enthalpy above the lowest of these (kJ/mol)
FC(F)CCCC1CC1,114.2
FC(F)CCC1CCC1,104.6
C=C(C)CCCC(F)F,74.7
CC(C)(C)/C=C/C(F)F,72.7
FC[C@@H]1CC[C@H](F)CC1,25.9
CC(F)(F)C1CCCC1,0.0

**C11H10O4 (±1 kJ/mol)**

isomer,enthalpy above the lowest of these (kJ/mol)
C=C/C=C(\C(=O)OC)C(=O)c1ccco1,1.5
C=C/C=C(/C(=O)OC)C(=O)c1ccco1,0.0

**C12H16ClNO (±3 kJ/mol)**

isomer,enthalpy above the lowest of these (kJ/mol)
CO/C(CCc1ccccc1)=N/CCCl,109.6
CC(=O)C[C@H](Cl)CCc1ccc(N)cc1,34.5
C[C@H]1C[C@@H](Cl)CC[C@@H]1Oc1ccccn1,34.4
CC(=O)N[C@H](CCCl)Cc1ccccc1,1.4
CC(C)(C)CC(=O)Nc1cccc(Cl)c1,1.0
CC(C)(C)CNC(=O)c1cccc(Cl)c1,0.0

**C10H13N3O3 (±3 kJ/mol)**

isomer,enthalpy above the lowest of these (kJ/mol)
C#Cc1onc([C@H](C)C[N+](=O)[O-])c1N(C)C,752.0
CN(C)/C(Cc1ccc([N+](=O)[O-])cc1)=N/O,574.4
CN(C)c1cccc(NC(=O)C[N+](=O)[O-])c1,409.9
CN(C)[C@H](NC(=O)c1ccccc1)[N+](=O)[O-],398.1
CC(=O)Nc1cc(N(C)C)cc([N+](=O)[O-])c1,387.5
CC(=O)NCN(C)c1ccc([N+](=O)[O-])cc1,381.7
NCCNC(=O)Cc1ccc([N+](=O)[O-])cc1,363.2
CN(CC(=O)O)[C@H]1CCc2ncncc2O1,159.5
COC(=O)N[C@H]1CCc2c(ncn2C=O)C1,87.3
NC(=O)CNC(=O)[C@H](N)Oc1ccccc1,82.2
NC(=O)c1cccc2c1[C@H](O)CN2[C@@H](N)O,81.4
CC(=O)Nc1cc(O)cc([C@H](C)C(N)=O)n1,0.0